Enthalpies of homolysis (computed, isolated molecules, 298.15 K, from a machine-learned potential, ±2 kJ/mol)

**C#Cc1cccc(C=CCF)c1**

{"bond": "C-C", "radicals_formed": "[C]#C + FCC=Cc1c[c]ccc1", "enthalpy_of_homolysis_kj_per_mol": 584}
{"bond": "C-C", "radicals_formed": "C#Cc1c[c]ccc1 + [CH]=CCF", "enthalpy_of_homolysis_kj_per_mol": 490}
{"bond": "C-C", "radicals_formed": "[CH]=Cc1cccc(C#C)c1 + [CH2]F", "enthalpy_of_homolysis_kj_per_mol": 427}
{"bond": "C-F", "radicals_formed": "C#Cc1cccc(C=C[CH2])c1 + [F]", "enthalpy_of_homolysis_kj_per_mol": 388}
{"bond": "C-H", "radicals_formed": "[C]#Cc1cccc(C=CCF)c1 + [H]", "enthalpy_of_homolysis_kj_per_mol": 547}
{"bond": "C-H", "radicals_formed": "C#Cc1[c]ccc(C=CCF)c1 + [H]", "enthalpy_of_homolysis_kj_per_mol": 478}
{"bond": "C-H", "radicals_formed": "C#Cc1c[c]cc(C=CCF)c1 + [H]", "enthalpy_of_homolysis_kj_per_mol": 473}
{"bond": "C-H", "radicals_formed": "C#Cc1cc[c]c(C=CCF)c1 + [H]", "enthalpy_of_homolysis_kj_per_mol": 471}
{"bond": "C-H", "radicals_formed": "C#Cc1cccc([C]=CCF)c1 + [H]", "enthalpy_of_homolysis_kj_per_mol": 437}
{"bond": "C-H", "radicals_formed": "C#Cc1cccc(C=[C]CF)c1 + [H]", "enthalpy_of_homolysis_kj_per_mol": 460}
{"bond": "C-H", "radicals_formed": "C#Cc1cccc(C=C[CH]F)c1 + [H]", "enthalpy_of_homolysis_kj_per_mol": 334}
{"bond": "C-H", "radicals_formed": "C#Cc1[c]c(C=CCF)ccc1 + [H]", "enthalpy_of_homolysis_kj_per_mol": 473}

**C#Cc1cccc(C=CCN)c1**

{"bond": "C-C", "radicals_formed": "[C]#C + NCC=Cc1c[c]ccc1", "enthalpy_of_homolysis_kj_per_mol": 585}
{"bond": "C-C", "radicals_formed": "C#Cc1c[c]ccc1 + [CH]=CCN", "enthalpy_of_homolysis_kj_per_mol": 489}
{"bond": "C-C", "radicals_formed": "[CH]=Cc1cccc(C#C)c1 + [CH2]N", "enthalpy_of_homolysis_kj_per_mol": 392}
{"bond": "C-N", "radicals_formed": "C#Cc1cccc(C=C[CH2])c1 + [NH2]", "enthalpy_of_homolysis_kj_per_mol": 279}
{"bond": "C-H", "radicals_formed": "[C]#Cc1cccc(C=CCN)c1 + [H]", "enthalpy_of_homolysis_kj_per_mol": 546}
{"bond": "C-H", "radicals_formed": "C#Cc1[c]ccc(C=CCN)c1 + [H]", "enthalpy_of_homolysis_kj_per_mol": 478}
{"bond": "C-H", "radicals_formed": "C#Cc1c[c]cc(C=CCN)c1 + [H]", "enthalpy_of_homolysis_kj_per_mol": 472}
{"bond": "C-H", "radicals_formed": "C#Cc1cc[c]c(C=CCN)c1 + [H]", "enthalpy_of_homolysis_kj_per_mol": 471}
{"bond": "C-H", "radicals_formed": "C#Cc1cccc([C]=CCN)c1 + [H]", "enthalpy_of_homolysis_kj_per_mol": 433}
{"bond": "C-H", "radicals_formed": "C#Cc1cccc(C=[C]CN)c1 + [H]", "enthalpy_of_homolysis_kj_per_mol": 451}
{"bond": "C-H", "radicals_formed": "C#Cc1cccc(C=C[CH]N)c1 + [H]", "enthalpy_of_homolysis_kj_per_mol": 306}
{"bond": "N-H", "radicals_formed": "C#Cc1cccc(C=CC[NH])c1 + [H]", "enthalpy_of_homolysis_kj_per_mol": 419}
{"bond": "C-H", "radicals_formed": "C#Cc1[c]c(C=CCN)ccc1 + [H]", "enthalpy_of_homolysis_kj_per_mol": 478}

**C#Cc1cccc(C=CP(C)C)c1**

{"bond": "C-C", "radicals_formed": "[C]#C + CP(C)C=Cc1c[c]ccc1", "enthalpy_of_homolysis_kj_per_mol": 584}
{"bond": "C-C", "radicals_formed": "C#Cc1c[c]ccc1 + [CH]=CP(C)C", "enthalpy_of_homolysis_kj_per_mol": 484}
{"bond": "C-P", "radicals_formed": "[CH]=Cc1cccc(C#C)c1 + C[P]C", "enthalpy_of_homolysis_kj_per_mol": 356}
{"bond": "C-P", "radicals_formed": "C#Cc1cccc(C=C[P]C)c1 + [CH3]", "enthalpy_of_homolysis_kj_per_mol": 286}
{"bond": "C-H", "radicals_formed": "[C]#Cc1cccc(C=CP(C)C)c1 + [H]", "enthalpy_of_homolysis_kj_per_mol": 548}
{"bond": "C-H", "radicals_formed": "C#Cc1[c]ccc(C=CP(C)C)c1 + [H]", "enthalpy_of_homolysis_kj_per_mol": 478}
{"bond": "C-H", "radicals_formed": "C#Cc1c[c]cc(C=CP(C)C)c1 + [H]", "enthalpy_of_homolysis_kj_per_mol": 472}
{"bond": "C-H", "radicals_formed": "C#Cc1cc[c]c(C=CP(C)C)c1 + [H]", "enthalpy_of_homolysis_kj_per_mol": 470}
{"bond": "C-H", "radicals_formed": "C#Cc1cccc([C]=CP(C)C)c1 + [H]", "enthalpy_of_homolysis_kj_per_mol": 424}
{"bond": "C-H", "radicals_formed": "C#Cc1cccc(C=[C]P(C)C)c1 + [H]", "enthalpy_of_homolysis_kj_per_mol": 424}
{"bond": "C-H", "radicals_formed": "C#Cc1cccc(C=CP([CH2])C)c1 + [H]", "enthalpy_of_homolysis_kj_per_mol": 409}
{"bond": "C-H", "radicals_formed": "C#Cc1[c]c(C=CP(C)C)ccc1 + [H]", "enthalpy_of_homolysis_kj_per_mol": 474}

**C(=CC1CCC1)c1cccc(-c2ccncc2)c1**

{"bond": "C-C", "radicals_formed": "[CH]=Cc1cccc(-c2ccncc2)c1 + [CH]1CCC1", "enthalpy_of_homolysis_kj_per_mol": 434}
{"bond": "C-C", "radicals_formed": "[CH]=CC1CCC1 + [c]1cccc(-c2ccncc2)c1", "enthalpy_of_homolysis_kj_per_mol": 490}
{"bond": "C-C", "radicals_formed": "[c]1cccc(C=CC2CCC2)c1 + [c]1ccncc1", "enthalpy_of_homolysis_kj_per_mol": 492}
{"bond": "C-H", "radicals_formed": "[C](=CC1CCC1)c1cccc(-c2ccncc2)c1 + [H]", "enthalpy_of_homolysis_kj_per_mol": 436}
{"bond": "C-H", "radicals_formed": "[C](=Cc1cccc(-c2ccncc2)c1)C1CCC1 + [H]", "enthalpy_of_homolysis_kj_per_mol": 451}
{"bond": "C-H", "radicals_formed": "C(=Cc1cccc(-c2ccncc2)c1)[C]1CCC1 + [H]", "enthalpy_of_homolysis_kj_per_mol": 335}
{"bond": "C-H", "radicals_formed": "[CH]1CCC1C=Cc1cccc(-c2ccncc2)c1 + [H]", "enthalpy_of_homolysis_kj_per_mol": 421}
{"bond": "C-H", "radicals_formed": "[CH]1CC(C=Cc2cccc(-c3ccncc3)c2)C1 + [H]", "enthalpy_of_homolysis_kj_per_mol": 420}
{"bond": "C-H", "radicals_formed": "[c]1ccc(-c2ccncc2)cc1C=CC1CCC1 + [H]", "enthalpy_of_homolysis_kj_per_mol": 470}
{"bond": "C-H", "radicals_formed": "[c]1cc(C=CC2CCC2)cc(-c2ccncc2)c1 + [H]", "enthalpy_of_homolysis_kj_per_mol": 471}
{"bond": "C-H", "radicals_formed": "[c]1ccc(C=CC2CCC2)cc1-c1ccncc1 + [H]", "enthalpy_of_homolysis_kj_per_mol": 473}
{"bond": "C-H", "radicals_formed": "[c]1cnccc1-c1cccc(C=CC2CCC2)c1 + [H]", "enthalpy_of_homolysis_kj_per_mol": 473}
{"bond": "C-H", "radicals_formed": "[c]1cc(-c2cccc(C=CC3CCC3)c2)ccn1 + [H]", "enthalpy_of_homolysis_kj_per_mol": 449}
{"bond": "C-H", "radicals_formed": "[c]1c(C=CC2CCC2)cccc1-c1ccncc1 + [H]", "enthalpy_of_homolysis_kj_per_mol": 468}

**C(=Cc1ccccc1)Oc1ccccc1**

{"bond": "C-C", "radicals_formed": "[CH]=COc1ccccc1 + [c]1ccccc1", "enthalpy_of_homolysis_kj_per_mol": 499}
{"bond": "C-O", "radicals_formed": "[CH]=Cc1ccccc1 + [O]c1ccccc1", "enthalpy_of_homolysis_kj_per_mol": 333}
{"bond": "C-O", "radicals_formed": "[O]C=Cc1ccccc1 + [c]1ccccc1", "enthalpy_of_homolysis_kj_per_mol": 298}
{"bond": "C-H", "radicals_formed": "[C](=Cc1ccccc1)Oc1ccccc1 + [H]", "enthalpy_of_homolysis_kj_per_mol": 454}
{"bond": "C-H", "radicals_formed": "[C](=COc1ccccc1)c1ccccc1 + [H]", "enthalpy_of_homolysis_kj_per_mol": 444}
{"bond": "C-H", "radicals_formed": "[c]1ccccc1C=COc1ccccc1 + [H]", "enthalpy_of_homolysis_kj_per_mol": 469}
{"bond": "C-H", "radicals_formed": "[c]1cccc(C=COc2ccccc2)c1 + [H]", "enthalpy_of_homolysis_kj_per_mol": 470}
{"bond": "C-H", "radicals_formed": "[c]1ccc(C=COc2ccccc2)cc1 + [H]", "enthalpy_of_homolysis_kj_per_mol": 472}
{"bond": "C-H", "radicals_formed": "[c]1ccccc1OC=Cc1ccccc1 + [H]", "enthalpy_of_homolysis_kj_per_mol": 473}
{"bond": "C-H", "radicals_formed": "[c]1cccc(OC=Cc2ccccc2)c1 + [H]", "enthalpy_of_homolysis_kj_per_mol": 471}
{"bond": "C-H", "radicals_formed": "[c]1ccc(OC=Cc2ccccc2)cc1 + [H]", "enthalpy_of_homolysis_kj_per_mol": 475}

**C(=Cc1ccccc1)c1ccccc1**

{"bond": "C-C", "radicals_formed": "[CH]=Cc1ccccc1 + [c]1ccccc1", "enthalpy_of_homolysis_kj_per_mol": 489}
{"bond": "C-H", "radicals_formed": "[C](=Cc1ccccc1)c1ccccc1 + [H]", "enthalpy_of_homolysis_kj_per_mol": 434}
{"bond": "C-H", "radicals_formed": "[c]1ccccc1C=Cc1ccccc1 + [H]", "enthalpy_of_homolysis_kj_per_mol": 468}
{"bond": "C-H", "radicals_formed": "[c]1cccc(C=Cc2ccccc2)c1 + [H]", "enthalpy_of_homolysis_kj_per_mol": 471}
{"bond": "C-H", "radicals_formed": "[c]1ccc(C=Cc2ccccc2)cc1 + [H]", "enthalpy_of_homolysis_kj_per_mol": 473}

**C=C(C)C=Cc1cccc(CC)c1**

{"bond": "C-C", "radicals_formed": "C=[C]C=Cc1cccc(CC)c1 + [CH3]", "enthalpy_of_homolysis_kj_per_mol": 369}
{"bond": "C-C", "radicals_formed": "C=[C]C + [CH]=Cc1cccc(CC)c1", "enthalpy_of_homolysis_kj_per_mol": 478}
{"bond": "C-C", "radicals_formed": "[CH]=CC(=C)C + CCc1c[c]ccc1", "enthalpy_of_homolysis_kj_per_mol": 491}
{"bond": "C-C", "radicals_formed": "C=C(C)C=Cc1c[c]ccc1 + [CH2]C", "enthalpy_of_homolysis_kj_per_mol": 427}
{"bond": "C-C", "radicals_formed": "[CH2]c1cccc(C=CC(=C)C)c1 + [CH3]", "enthalpy_of_homolysis_kj_per_mol": 324}
{"bond": "C-H", "radicals_formed": "[CH]=C(C)C=Cc1cccc(CC)c1 + [H]", "enthalpy_of_homolysis_kj_per_mol": 471}
{"bond": "C-H", "radicals_formed": "[CH2]C(=C)C=Cc1cccc(CC)c1 + [H]", "enthalpy_of_homolysis_kj_per_mol": 381}
{"bond": "C-H", "radicals_formed": "C=C(C)[C]=Cc1cccc(CC)c1 + [H]", "enthalpy_of_homolysis_kj_per_mol": 433}
{"bond": "C-H", "radicals_formed": "C=C(C)C=[C]c1cccc(CC)c1 + [H]", "enthalpy_of_homolysis_kj_per_mol": 436}
{"bond": "C-H", "radicals_formed": "C=C(C)C=Cc1[c]ccc(CC)c1 + [H]", "enthalpy_of_homolysis_kj_per_mol": 470}
{"bond": "C-H", "radicals_formed": "C=C(C)C=Cc1c[c]cc(CC)c1 + [H]", "enthalpy_of_homolysis_kj_per_mol": 470}
{"bond": "C-H", "radicals_formed": "C=C(C)C=Cc1cc[c]c(CC)c1 + [H]", "enthalpy_of_homolysis_kj_per_mol": 472}
{"bond": "C-H", "radicals_formed": "C=C(C)C=Cc1cccc([CH]C)c1 + [H]", "enthalpy_of_homolysis_kj_per_mol": 367}
{"bond": "C-H", "radicals_formed": "[CH2]Cc1cccc(C=CC(=C)C)c1 + [H]", "enthalpy_of_homolysis_kj_per_mol": 426}
{"bond": "C-H", "radicals_formed": "C=C(C)C=Cc1[c]c(CC)ccc1 + [H]", "enthalpy_of_homolysis_kj_per_mol": 468}

**C=C(C)C=Cc1cccc(OC)c1**

{"bond": "C-C", "radicals_formed": "C=[C]C=Cc1cccc(OC)c1 + [CH3]", "enthalpy_of_homolysis_kj_per_mol": 369}
{"bond": "C-C", "radicals_formed": "C=[C]C + [CH]=Cc1cccc(OC)c1", "enthalpy_of_homolysis_kj_per_mol": 478}
{"bond": "C-C", "radicals_formed": "[CH]=CC(=C)C + COc1c[c]ccc1", "enthalpy_of_homolysis_kj_per_mol": 491}
{"bond": "C-O", "radicals_formed": "C=C(C)C=Cc1c[c]ccc1 + C[O]", "enthalpy_of_homolysis_kj_per_mol": 426}
{"bond": "C-O", "radicals_formed": "C=C(C)C=Cc1cccc([O])c1 + [CH3]", "enthalpy_of_homolysis_kj_per_mol": 272}
{"bond": "C-H", "radicals_formed": "[CH]=C(C)C=Cc1cccc(OC)c1 + [H]", "enthalpy_of_homolysis_kj_per_mol": 471}
{"bond": "C-H", "radicals_formed": "[CH2]C(=C)C=Cc1cccc(OC)c1 + [H]", "enthalpy_of_homolysis_kj_per_mol": 382}
{"bond": "C-H", "radicals_formed": "C=C(C)[C]=Cc1cccc(OC)c1 + [H]", "enthalpy_of_homolysis_kj_per_mol": 432}
{"bond": "C-H", "radicals_formed": "C=C(C)C=[C]c1cccc(OC)c1 + [H]", "enthalpy_of_homolysis_kj_per_mol": 436}
{"bond": "C-H", "radicals_formed": "C=C(C)C=Cc1[c]ccc(OC)c1 + [H]", "enthalpy_of_homolysis_kj_per_mol": 473}
{"bond": "C-H", "radicals_formed": "C=C(C)C=Cc1c[c]cc(OC)c1 + [H]", "enthalpy_of_homolysis_kj_per_mol": 471}
{"bond": "C-H", "radicals_formed": "C=C(C)C=Cc1cc[c]c(OC)c1 + [H]", "enthalpy_of_homolysis_kj_per_mol": 473}
{"bond": "C-H", "radicals_formed": "[CH2]Oc1cccc(C=CC(=C)C)c1 + [H]", "enthalpy_of_homolysis_kj_per_mol": 408}
{"bond": "C-H", "radicals_formed": "C=C(C)C=Cc1[c]c(OC)ccc1 + [H]", "enthalpy_of_homolysis_kj_per_mol": 469}